Calculated conformers of CC(C)(C)CC[C@@H](CC(F)(F)F)C1CC1 (gas phase, atoms numbered as in the SMILES, hydrogens last, ±0.4 kJ/mol):

conformer  shape                                                                                        relative energy (kJ/mol)
1          C1-C2-C5-C6 -61°; C2-C5-C6-C7 -179°; C5-C6-C7-C8 -58°; C6-C7-C8-C9 -61°; C7-C8-C9-F10 -170°  0.00
2          C1-C2-C5-C6 61°; C2-C5-C6-C7 -176°; C5-C6-C7-C8 174°; C6-C7-C8-C9 -84°; C7-C8-C9-F10 -60°    1.08
3          C1-C2-C5-C6 -174°; C2-C5-C6-C7 -176°; C5-C6-C7-C8 72°; C6-C7-C8-C9 -174°; C7-C8-C9-F10 168°  2.59
4          C1-C2-C5-C6 63°; C2-C5-C6-C7 -176°; C5-C6-C7-C8 -63°; C6-C7-C8-C9 -167°; C7-C8-C9-F10 49°    2.89
5          C1-C2-C5-C6 -55°; C2-C5-C6-C7 97°; C5-C6-C7-C8 71°; C6-C7-C8-C9 -171°; C7-C8-C9-F10 48°      8.43